## Computed proton affinity by substituent (gas phase, 298.15 K, ±0.6 kcal/mol)

substituent	molecule	product	proton affinity (kcal/mol)
methyl	CC(CN)NC(=O)c1ccccc1	CC(CN)NC(=[OH+])c1ccccc1	223.6
ethyl	CCC(CN)NC(=O)c1ccccc1	CCC(CN)NC(=[OH+])c1ccccc1	225.6
phenyl	NCC(NC(=O)c1ccccc1)c1ccccc1	NCC(NC(=[OH+])c1ccccc1)c1ccccc1	226.4
carboxy	NCC(NC(=O)c1ccccc1)C(=O)O	NCC(NC(=[OH+])c1ccccc1)C(=O)O	226.9
acetamido	CC(=O)NC(CN)NC(=O)c1ccccc1	CC(=O)NC(CN)NC(=[OH+])c1ccccc1	232.5